**Bond lengths and angles, computed (gas phase, atoms numbered as in the SMILES, hydrogens last)**

**N#CCC(=O)C(=O)CCCl**

| bond | length (Å) |
| --- | --- |
| N1#C2 | 1.155 |
| C2-C3 | 1.456 |
| C3-C4 | 1.516 |
| C4=O5 | 1.205 |
| C4-C6 | 1.533 |
| C6=O7 | 1.208 |
| C6-C8 | 1.508 |
| C8-C9 | 1.518 |
| C9-Cl10 | 1.791 |

| angle | value (degrees) |
| --- | --- |
| N1-C2-C3 | 179.7 |
| C2-C3-C4 | 112.4 |
| C3-C4-O5 | 124.7 |
| C3-C4-C6 | 114.6 |
| O5-C4-C6 | 120.6 |
| C4-C6-O7 | 118.7 |
| C4-C6-C8 | 117.5 |
| O7-C6-C8 | 123.8 |
| C6-C8-C9 | 112.9 |
| C8-C9-Cl10 | 110.2 |

**C=CO[C@H](/C=C/C)c1ccccc1**

| bond | length (Å) |
| --- | --- |
| C1=C2 | 1.333 |
| C2-O3 | 1.357 |
| O3-C4 | 1.430 |
| C4-C5 | 1.502 |
| C5=C6 | 1.332 |
| C6-C7 | 1.495 |
| C4-C8 | 1.508 |
| C8:C9 | 1.392 |
| C9:C10 | 1.390 |
| C10:C11 | 1.391 |
| C11:C12 | 1.390 |
| C12:C13 | 1.391 |
| C13:C8 | 1.392 |

| angle | value (degrees) |
| --- | --- |
| C1-C2-O3 | 128.4 |
| C2-O3-C4 | 116.9 |
| O3-C4-C5 | 105.5 |
| O3-C4-C8 | 112.1 |
| C5-C4-C8 | 113.8 |
| C4-C5-C6 | 125.5 |
| C5-C6-C7 | 124.0 |
| C4-C8-C9 | 120.6 |
| C4-C8-C13 | 119.9 |
| C9-C8-C13 | 119.4 |
| C8-C9-C10 | 120.2 |
| C9-C10-C11 | 120.2 |
| C10-C11-C12 | 119.7 |
| C11-C12-C13 | 119.9 |

**CN(C)[C@]1(S(C)(=O)=O)CCC[C@H](/C=N\c2ccc3cn[nH]c3c2)C1**

| bond | length (Å) |
| --- | --- |
| C1-N2 | 1.454 |
| N2-C3 | 1.461 |
| N2-C4 | 1.452 |
| C4-S5 | 1.866 |
| S5-C6 | 1.772 |
| S5=O7 | 1.439 |
| S5=O8 | 1.441 |
| C4-C9 | 1.542 |
| C9-C10 | 1.528 |
| C10-C11 | 1.519 |
| C11-C12 | 1.524 |
| C12-C13 | 1.508 |
| C13=N14 | 1.273 |
| N14-C15 | 1.413 |
| C15:C16 | 1.418 |
| C16:C17 | 1.378 |
| C17:C18 | 1.404 |
| C18:C19 | 1.424 |
| C19:N20 | 1.318 |
| N20:N21 | 1.356 |
| N21:C22 | 1.360 |
| C22:C23 | 1.400 |
| C12-C24 | 1.534 |
| C24-C4 | 1.539 |
| C23:C15 | 1.384 |
| C22:C18 | 1.407 |

| angle | value (degrees) |
| --- | --- |
| C1-N2-C3 | 109.1 |
| C1-N2-C4 | 117.7 |
| C3-N2-C4 | 118.9 |
| N2-C4-S5 | 112.3 |
| N2-C4-C9 | 109.3 |
| N2-C4-C24 | 108.8 |
| S5-C4-C9 | 106.1 |
| S5-C4-C24 | 110.2 |
| C9-C4-C24 | 110.1 |
| C4-S5-C6 | 107.8 |
| C4-S5-O7 | 106.8 |
| C4-S5-O8 | 109.6 |
| C6-S5-O7 | 107.7 |
| C6-S5-O8 | 105.6 |

**CC(C)(C)/C(CCC#N)=N/O**

| bond | length (Å) |
| --- | --- |
| C1-C2 | 1.533 |
| C2-C3 | 1.532 |
| C2-C4 | 1.525 |
| C2-C5 | 1.517 |
| C5-C6 | 1.505 |
| C6-C7 | 1.536 |
| C7-C8 | 1.462 |
| C8#N9 | 1.156 |
| C5=N10 | 1.279 |
| N10-O11 | 1.410 |

| angle | value (degrees) |
| --- | --- |
| C1-C2-C3 | 109.4 |
| C1-C2-C4 | 108.9 |
| C1-C2-C5 | 108.7 |
| C3-C2-C4 | 109.0 |
| C3-C2-C5 | 109.3 |
| C4-C2-C5 | 111.5 |
| C2-C5-C6 | 120.2 |
| C2-C5-N10 | 117.3 |
| C6-C5-N10 | 122.5 |
| C5-C6-C7 | 111.1 |
| C6-C7-C8 | 111.0 |
| C7-C8-N9 | 178.4 |
| C5-N10-O11 | 111.5 |

**C#C[C@H](C=C)N=C=O**

| bond | length (Å) |
| --- | --- |
| C1#C2 | 1.204 |
| C2-C3 | 1.468 |
| C3-C4 | 1.509 |
| C4=C5 | 1.328 |
| C3-N6 | 1.451 |
| N6=C7 | 1.209 |
| C7=O8 | 1.166 |

| angle | value (degrees) |
| --- | --- |
| C1-C2-C3 | 178.8 |
| C2-C3-C4 | 110.6 |
| C2-C3-N6 | 112.1 |
| C4-C3-N6 | 111.6 |
| C3-C4-C5 | 124.6 |
| C3-N6-C7 | 130.7 |
| N6-C7-O8 | 173.2 |

**NC(=O)C1C=CNC=C1**

| bond | length (Å) |
| --- | --- |
| N1-C2 | 1.355 |
| C2=O3 | 1.216 |
| C2-C4 | 1.533 |
| C4-C5 | 1.510 |
| C5=C6 | 1.337 |
| C6-N7 | 1.393 |
| N7-C8 | 1.387 |
| C8=C9 | 1.340 |
| C9-C4 | 1.505 |

| angle | value (degrees) |
| --- | --- |
| N1-C2-O3 | 123.1 |
| N1-C2-C4 | 115.5 |
| O3-C2-C4 | 121.3 |
| C2-C4-C5 | 108.0 |
| C2-C4-C9 | 114.7 |
| C5-C4-C9 | 109.7 |
| C4-C5-C6 | 122.2 |
| C5-C6-N7 | 122.4 |
| C6-N7-C8 | 117.5 |
| N7-C8-C9 | 122.5 |
| C8-C9-C4 | 122.3 |